# Calculated isomers (gas phase, 298.15 K)

## C7H10ClNO (±0.8 kJ/mol)

| isomer | relative enthalpy (kJ/mol) |
| --- | --- |
| C=C/C=C(\CN)C(=O)CCl | 0 |
| C=C/C=C(/CN)C(=O)CCl | 1 |

## C6H8N2O5 (±1 kJ/mol)

| isomer | relative enthalpy (kJ/mol) |
| --- | --- |
| O=C1NC(=O)[C@@H]([N+](=O)[O-])[C@@H]1CCO | 0 |
| O=C1NC(=O)[C@H](CCO)[C@@H]1[N+](=O)[O-] | 8 |

## C13H13NO (±1 kJ/mol)

| isomer | relative enthalpy (kJ/mol) |
| --- | --- |
| CC#C[C@@H]1C(=O)N[C@@H]1Cc1ccccc1 | 0 |
| CC#C[C@@H]1C(=O)N[C@H]1Cc1ccccc1 | 1 |

## C11H16N2O2S2 (±1.1 kJ/mol)

| isomer | relative enthalpy (kJ/mol) |
| --- | --- |
| CCO[C@@]1(O)C[C@H](/N=C/c2nccs2)CCS1 | 0 |
| CCO[C@@]1(O)C[C@@H](/N=C/c2nccs2)CCS1 | 1 |
| CCO[C@@]1(O)C[C@@H](/N=C\c2nccs2)CCS1 | 23 |
| CCO[C@@]1(O)C[C@H](/N=C\c2nccs2)CCS1 | 26 |

## C12H15N (±2 kJ/mol)

| isomer | relative enthalpy (kJ/mol) |
| --- | --- |
| Cc1c[nH]c2cc(C(C)C)ccc12 | 0 |
| CCc1ccc2c(CC)c[nH]c2c1 | 6 |
| c1ccc2c(c1)N[C@@H]1CCCC[C@H]21 | 8 |
| c1cnc2c(c1)C[C@@H]1CCC[C@@H]1C2 | 10 |
| c1cc2c(c3c1CCCC3)CCN2 | 10 |
| c1cc2c(cn1)CC[C@@H]1CCC[C@H]21 | 14 |
| CC(C)(C)c1ccc(CC#N)cc1 | 38 |
| C(=N\C1CCCC1)/c1ccccc1 | 74 |
| C=Cc1cc(CC)nc(C2CC2)c1 | 147 |
| C=Cc1cc(C=C)cc(N(C)C)c1 | 178 |
| C=Cc1ccccc1CC[C@@H]1CN1 | 194 |
| C#C[C@@H](N)C(C)(C)c1ccccc1 | 204 |

## C12H16FNO (±1 kJ/mol)

| isomer | relative enthalpy (kJ/mol) |
| --- | --- |
| COc1ccc(/C=C/N(C)CCF)cc1 | 0 |
| COc1ccc(/C=C\N(C)CCF)cc1 | 16 |